Bond strengths (computed, isolated molecules, 298.15 K, ±0.6 kcal/mol):

**CCC(OC1CCCC1)C1CCC1**

{"bond": "C-O", "radicals_formed": "CCC([O])C1CCC1 + [CH]1CCCC1", "bond_dissociation_enthalpy_kcal_per_mol": 83.7}
{"bond": "C-C", "radicals_formed": "[CH2]C + [CH](OC1CCCC1)C1CCC1", "bond_dissociation_enthalpy_kcal_per_mol": 83.8}
{"bond": "C-O", "radicals_formed": "CC[CH]C1CCC1 + [O]C1CCCC1", "bond_dissociation_enthalpy_kcal_per_mol": 84.7}
{"bond": "C-C", "radicals_formed": "CC[CH]OC1CCCC1 + [CH]1CCC1", "bond_dissociation_enthalpy_kcal_per_mol": 85.6}
{"bond": "C-C", "radicals_formed": "[CH3] + [CH2]C(OC1CCCC1)C1CCC1", "bond_dissociation_enthalpy_kcal_per_mol": 89.2}
{"bond": "C-H", "radicals_formed": "CCC(O[C]1CCCC1)C1CCC1 + [H]", "bond_dissociation_enthalpy_kcal_per_mol": 92.8}
{"bond": "C-H", "radicals_formed": "CC[C](OC1CCCC1)C1CCC1 + [H]", "bond_dissociation_enthalpy_kcal_per_mol": 95.5}
{"bond": "C-H", "radicals_formed": "CCC(OC1C[CH]CC1)C1CCC1 + [H]", "bond_dissociation_enthalpy_kcal_per_mol": 96.6}
{"bond": "C-H", "radicals_formed": "CCC(OC1[CH]CCC1)C1CCC1 + [H]", "bond_dissociation_enthalpy_kcal_per_mol": 97.2}
{"bond": "C-H", "radicals_formed": "C[CH]C(OC1CCCC1)C1CCC1 + [H]", "bond_dissociation_enthalpy_kcal_per_mol": 98.8}
{"bond": "C-H", "radicals_formed": "CCC(OC1CCCC1)[C]1CCC1 + [H]", "bond_dissociation_enthalpy_kcal_per_mol": 98.8}
{"bond": "C-H", "radicals_formed": "CCC(OC1CCCC1)C1C[CH]C1 + [H]", "bond_dissociation_enthalpy_kcal_per_mol": 100.1}
{"bond": "C-H", "radicals_formed": "CCC(OC1CCCC1)C1[CH]CC1 + [H]", "bond_dissociation_enthalpy_kcal_per_mol": 100.2}
{"bond": "C-H", "radicals_formed": "[CH2]CC(OC1CCCC1)C1CCC1 + [H]", "bond_dissociation_enthalpy_kcal_per_mol": 101.1}

**CCC(Oc1c(C(C)C)nnc(Br)c1S(N)(=O)=O)C(N)F**

{"bond": "C-O", "radicals_formed": "CC[CH]C(N)F + CC(C)c1nnc(Br)c(S(N)(=O)=O)c1[O]", "bond_dissociation_enthalpy_kcal_per_mol": 70.0}
{"bond": "C-Br", "radicals_formed": "CCC(Oc1c(S(N)(=O)=O)[c]nnc1C(C)C)C(N)F + [Br]", "bond_dissociation_enthalpy_kcal_per_mol": 72.2}
{"bond": "C-S", "radicals_formed": "CCC(Oc1[c]c(Br)nnc1C(C)C)C(N)F + N[S](=O)=O", "bond_dissociation_enthalpy_kcal_per_mol": 72.8}
{"bond": "N-S", "radicals_formed": "CCC(Oc1c(C(C)C)nnc(Br)c1[S](=O)=O)C(N)F + [NH2]", "bond_dissociation_enthalpy_kcal_per_mol": 74.5}
{"bond": "C-C", "radicals_formed": "C[CH]c1nnc(Br)c(S(N)(=O)=O)c1OC(CC)C(N)F + [CH3]", "bond_dissociation_enthalpy_kcal_per_mol": 77.0}
{"bond": "C-H", "radicals_formed": "CCC(Oc1c([C](C)C)nnc(Br)c1S(N)(=O)=O)C(N)F + [H]", "bond_dissociation_enthalpy_kcal_per_mol": 88.9}
{"bond": "C-C", "radicals_formed": "CC[CH]Oc1c(C(C)C)nnc(Br)c1S(N)(=O)=O + N[CH]F", "bond_dissociation_enthalpy_kcal_per_mol": 89.1}
{"bond": "C-C", "radicals_formed": "[CH3] + [CH2]C(Oc1c(C(C)C)nnc(Br)c1S(N)(=O)=O)C(N)F", "bond_dissociation_enthalpy_kcal_per_mol": 89.7}
{"bond": "C-C", "radicals_formed": "[CH2]C + CC(C)c1nnc(Br)c(S(N)(=O)=O)c1O[CH]C(N)F", "bond_dissociation_enthalpy_kcal_per_mol": 90.8}
{"bond": "C-C", "radicals_formed": "CCC(Oc1[c]nnc(Br)c1S(N)(=O)=O)C(N)F + C[CH]C", "bond_dissociation_enthalpy_kcal_per_mol": 94.7}
{"bond": "C-N", "radicals_formed": "CCC([CH]F)Oc1c(C(C)C)nnc(Br)c1S(N)(=O)=O + [NH2]", "bond_dissociation_enthalpy_kcal_per_mol": 95.5}
{"bond": "C-O", "radicals_formed": "CCC([O])C(N)F + CC(C)c1[c]c(S(N)(=O)=O)c(Br)nn1", "bond_dissociation_enthalpy_kcal_per_mol": 96.8}
{"bond": "C-H", "radicals_formed": "CC[C](Oc1c(C(C)C)nnc(Br)c1S(N)(=O)=O)C(N)F + [H]", "bond_dissociation_enthalpy_kcal_per_mol": 96.9}
{"bond": "C-H", "radicals_formed": "C[CH]C(Oc1c(C(C)C)nnc(Br)c1S(N)(=O)=O)C(N)F + [H]", "bond_dissociation_enthalpy_kcal_per_mol": 98.4}
{"bond": "C-H", "radicals_formed": "CCC(Oc1c(C(C)C)nnc(Br)c1S(N)(=O)=O)[C](N)F + [H]", "bond_dissociation_enthalpy_kcal_per_mol": 98.6}
{"bond": "C-H", "radicals_formed": "[CH2]CC(Oc1c(C(C)C)nnc(Br)c1S(N)(=O)=O)C(N)F + [H]", "bond_dissociation_enthalpy_kcal_per_mol": 101.6}
{"bond": "C-H", "radicals_formed": "[CH2]C(C)c1nnc(Br)c(S(N)(=O)=O)c1OC(CC)C(N)F + [H]", "bond_dissociation_enthalpy_kcal_per_mol": 102.9}
{"bond": "N-H", "radicals_formed": "CCC(Oc1c(C(C)C)nnc(Br)c1S(N)(=O)=O)C([NH])F + [H]", "bond_dissociation_enthalpy_kcal_per_mol": 104.2}
{"bond": "N-H", "radicals_formed": "CCC(Oc1c(C(C)C)nnc(Br)c1S([NH])(=O)=O)C(N)F + [H]", "bond_dissociation_enthalpy_kcal_per_mol": 107.3}
{"bond": "C-F", "radicals_formed": "CCC([CH]N)Oc1c(C(C)C)nnc(Br)c1S(N)(=O)=O + [F]", "bond_dissociation_enthalpy_kcal_per_mol": 109.7}

**CCC(c1cccnc1)c1ccsc1C**

{"bond": "C-C", "radicals_formed": "[CH2]C + Cc1sccc1[CH]c1cccnc1", "bond_dissociation_enthalpy_kcal_per_mol": 70.8}
{"bond": "C-H", "radicals_formed": "CC[C](c1cccnc1)c1ccsc1C + [H]", "bond_dissociation_enthalpy_kcal_per_mol": 83.6}
{"bond": "C-H", "radicals_formed": "[CH2]c1sccc1C(CC)c1cccnc1 + [H]", "bond_dissociation_enthalpy_kcal_per_mol": 86.5}
{"bond": "C-C", "radicals_formed": "[CH3] + [CH2]C(c1cccnc1)c1ccsc1C", "bond_dissociation_enthalpy_kcal_per_mol": 90.5}
{"bond": "C-C", "radicals_formed": "CC[CH]c1ccsc1C + [c]1cccnc1", "bond_dissociation_enthalpy_kcal_per_mol": 91.2}
{"bond": "C-C", "radicals_formed": "CC[CH]c1cccnc1 + Cc1[c]ccs1", "bond_dissociation_enthalpy_kcal_per_mol": 93.2}
{"bond": "C-H", "radicals_formed": "C[CH]C(c1cccnc1)c1ccsc1C + [H]", "bond_dissociation_enthalpy_kcal_per_mol": 99.2}
{"bond": "C-H", "radicals_formed": "[CH2]CC(c1cccnc1)c1ccsc1C + [H]", "bond_dissociation_enthalpy_kcal_per_mol": 101.9}
{"bond": "C-H", "radicals_formed": "CCC(c1[c]nccc1)c1ccsc1C + [H]", "bond_dissociation_enthalpy_kcal_per_mol": 106.9}
{"bond": "C-H", "radicals_formed": "CCC(c1cc[c]nc1)c1ccsc1C + [H]", "bond_dissociation_enthalpy_kcal_per_mol": 107.4}
{"bond": "C-C", "radicals_formed": "CCC(c1[c]scc1)c1cccnc1 + [CH3]", "bond_dissociation_enthalpy_kcal_per_mol": 107.6}
{"bond": "C-H", "radicals_formed": "CCC(c1[c]ccnc1)c1ccsc1C + [H]", "bond_dissociation_enthalpy_kcal_per_mol": 111.8}
{"bond": "C-H", "radicals_formed": "CCC(c1c[c]cnc1)c1ccsc1C + [H]", "bond_dissociation_enthalpy_kcal_per_mol": 112.9}
{"bond": "C-H", "radicals_formed": "CCC(c1cccnc1)c1[c]csc1C + [H]", "bond_dissociation_enthalpy_kcal_per_mol": 114.4}
{"bond": "C-H", "radicals_formed": "CCC(c1cccnc1)c1c[c]sc1C + [H]", "bond_dissociation_enthalpy_kcal_per_mol": 117.6}

**CCC(c1ccncn1)C(CCP(C)c1ccccc1)OC**

{"bond": "C-P", "radicals_formed": "CCC(c1ccncn1)C(CC[P]c1ccccc1)OC + [CH3]", "bond_dissociation_enthalpy_kcal_per_mol": 71.7}
{"bond": "C-P", "radicals_formed": "[CH2]CC(OC)C(CC)c1ccncn1 + C[P]c1ccccc1", "bond_dissociation_enthalpy_kcal_per_mol": 71.9}
{"bond": "C-C", "radicals_formed": "CC[CH]c1ccncn1 + CO[CH]CCP(C)c1ccccc1", "bond_dissociation_enthalpy_kcal_per_mol": 75.9}
{"bond": "C-C", "radicals_formed": "[CH2]C + COC([CH]c1ccncn1)CCP(C)c1ccccc1", "bond_dissociation_enthalpy_kcal_per_mol": 80.0}
{"bond": "C-O", "radicals_formed": "CCC(c1ccncn1)C([O])CCP(C)c1ccccc1 + [CH3]", "bond_dissociation_enthalpy_kcal_per_mol": 83.4}
{"bond": "C-C", "radicals_formed": "CCC([CH]OC)c1ccncn1 + [CH2]CP(C)c1ccccc1", "bond_dissociation_enthalpy_kcal_per_mol": 86.4}
{"bond": "C-C", "radicals_formed": "[CH2]C(OC)C(CC)c1ccncn1 + [CH2]P(C)c1ccccc1", "bond_dissociation_enthalpy_kcal_per_mol": 87.0}
{"bond": "C-O", "radicals_formed": "CCC([CH]CCP(C)c1ccccc1)c1ccncn1 + C[O]", "bond_dissociation_enthalpy_kcal_per_mol": 87.3}
{"bond": "C-P", "radicals_formed": "CCC(c1ccncn1)C(CC[P]C)OC + [c]1ccccc1", "bond_dissociation_enthalpy_kcal_per_mol": 87.8}
{"bond": "C-H", "radicals_formed": "CC[C](c1ccncn1)C(CCP(C)c1ccccc1)OC + [H]", "bond_dissociation_enthalpy_kcal_per_mol": 89.1}
{"bond": "C-C", "radicals_formed": "[CH3] + [CH2]C(c1ccncn1)C(CCP(C)c1ccccc1)OC", "bond_dissociation_enthalpy_kcal_per_mol": 89.1}
{"bond": "C-H", "radicals_formed": "CCC(c1ccncn1)C(C[CH]P(C)c1ccccc1)OC + [H]", "bond_dissociation_enthalpy_kcal_per_mol": 95.1}
{"bond": "C-H", "radicals_formed": "CCC([C](CCP(C)c1ccccc1)OC)c1ccncn1 + [H]", "bond_dissociation_enthalpy_kcal_per_mol": 95.9}
{"bond": "C-H", "radicals_formed": "[CH2]P(CCC(OC)C(CC)c1ccncn1)c1ccccc1 + [H]", "bond_dissociation_enthalpy_kcal_per_mol": 96.8}
{"bond": "C-H", "radicals_formed": "[CH2]OC(CCP(C)c1ccccc1)C(CC)c1ccncn1 + [H]", "bond_dissociation_enthalpy_kcal_per_mol": 97.4}
{"bond": "C-H", "radicals_formed": "CCC(c1ccncn1)C([CH]CP(C)c1ccccc1)OC + [H]", "bond_dissociation_enthalpy_kcal_per_mol": 98.4}
{"bond": "C-H", "radicals_formed": "C[CH]C(c1ccncn1)C(CCP(C)c1ccccc1)OC + [H]", "bond_dissociation_enthalpy_kcal_per_mol": 98.6}
{"bond": "C-C", "radicals_formed": "CC[CH]C(CCP(C)c1ccccc1)OC + [c]1ccncn1", "bond_dissociation_enthalpy_kcal_per_mol": 100.4}
{"bond": "C-H", "radicals_formed": "[CH2]CC(c1ccncn1)C(CCP(C)c1ccccc1)OC + [H]", "bond_dissociation_enthalpy_kcal_per_mol": 101.1}
{"bond": "C-H", "radicals_formed": "CCC(c1c[c]ncn1)C(CCP(C)c1ccccc1)OC + [H]", "bond_dissociation_enthalpy_kcal_per_mol": 106.8}
{"bond": "C-H", "radicals_formed": "CCC(c1ccn[c]n1)C(CCP(C)c1ccccc1)OC + [H]", "bond_dissociation_enthalpy_kcal_per_mol": 108.2}
{"bond": "C-H", "radicals_formed": "CCC(c1ccncn1)C(CCP(C)c1cc[c]cc1)OC + [H]", "bond_dissociation_enthalpy_kcal_per_mol": 112.6}
{"bond": "C-H", "radicals_formed": "CCC(c1ccncn1)C(CCP(C)c1[c]cccc1)OC + [H]", "bond_dissociation_enthalpy_kcal_per_mol": 112.8}
{"bond": "C-H", "radicals_formed": "CCC(c1ccncn1)C(CCP(C)c1c[c]ccc1)OC + [H]", "bond_dissociation_enthalpy_kcal_per_mol": 112.9}
{"bond": "C-H", "radicals_formed": "CCC(c1[c]cncn1)C(CCP(C)c1ccccc1)OC + [H]", "bond_dissociation_enthalpy_kcal_per_mol": 113.1}

**CCC1(B(O)O)CCC1**

{"bond": "C-C", "radicals_formed": "[CH2]C + OB(O)[C]1CCC1", "bond_dissociation_enthalpy_kcal_per_mol": 80.7}
{"bond": "C-C", "radicals_formed": "[CH3] + [CH2]C1(B(O)O)CCC1", "bond_dissociation_enthalpy_kcal_per_mol": 87.9}
{"bond": "C-H", "radicals_formed": "C[CH]C1(B(O)O)CCC1 + [H]", "bond_dissociation_enthalpy_kcal_per_mol": 97.0}
{"bond": "C-H", "radicals_formed": "CCC1(B(O)O)[CH]CC1 + [H]", "bond_dissociation_enthalpy_kcal_per_mol": 98.9}
{"bond": "C-H", "radicals_formed": "CCC1(B(O)O)C[CH]C1 + [H]", "bond_dissociation_enthalpy_kcal_per_mol": 99.1}
{"bond": "C-B", "radicals_formed": "CC[C]1CCC1 + O[B]O", "bond_dissociation_enthalpy_kcal_per_mol": 99.4}
{"bond": "C-H", "radicals_formed": "[CH2]CC1(B(O)O)CCC1 + [H]", "bond_dissociation_enthalpy_kcal_per_mol": 100.1}
{"bond": "O-H", "radicals_formed": "CCC1(B([O])O)CCC1 + [H]", "bond_dissociation_enthalpy_kcal_per_mol": 112.4}
{"bond": "B-O", "radicals_formed": "CCC1([B]O)CCC1 + [OH]", "bond_dissociation_enthalpy_kcal_per_mol": 147.8}

**CCC1(Br)CCC1CF**

{"bond": "C-Br", "radicals_formed": "CC[C]1CCC1CF + [Br]", "bond_dissociation_enthalpy_kcal_per_mol": 72.1}
{"bond": "C-C", "radicals_formed": "[CH2]C + FCC1CC[C]1Br", "bond_dissociation_enthalpy_kcal_per_mol": 88.6}
{"bond": "C-C", "radicals_formed": "[CH3] + [CH2]C1(Br)CCC1CF", "bond_dissociation_enthalpy_kcal_per_mol": 88.7}
{"bond": "C-C", "radicals_formed": "CCC1(Br)[CH]CC1 + [CH2]F", "bond_dissociation_enthalpy_kcal_per_mol": 90.3}
{"bond": "C-H", "radicals_formed": "C[CH]C1(Br)CCC1CF + [H]", "bond_dissociation_enthalpy_kcal_per_mol": 96.2}
{"bond": "C-H", "radicals_formed": "CCC1(Br)CC[C]1CF + [H]", "bond_dissociation_enthalpy_kcal_per_mol": 96.7}
{"bond": "C-H", "radicals_formed": "CCC1(Br)CCC1[CH]F + [H]", "bond_dissociation_enthalpy_kcal_per_mol": 98.1}
{"bond": "C-H", "radicals_formed": "CCC1(Br)[CH]CC1CF + [H]", "bond_dissociation_enthalpy_kcal_per_mol": 98.9}
{"bond": "C-H", "radicals_formed": "[CH2]CC1(Br)CCC1CF + [H]", "bond_dissociation_enthalpy_kcal_per_mol": 101.7}
{"bond": "C-H", "radicals_formed": "CCC1(Br)C[CH]C1CF + [H]", "bond_dissociation_enthalpy_kcal_per_mol": 101.7}
{"bond": "C-F", "radicals_formed": "[CH2]C1CCC1(Br)CC + [F]", "bond_dissociation_enthalpy_kcal_per_mol": 111.7}

**CCC1(C#N)NCC1C**

{"bond": "C-C", "radicals_formed": "[CH2]C + CC1CN[C]1C#N", "bond_dissociation_enthalpy_kcal_per_mol": 78.0}
{"bond": "C-C", "radicals_formed": "[CH3] + [CH2]C1(C#N)NCC1C", "bond_dissociation_enthalpy_kcal_per_mol": 90.8}
{"bond": "C-C", "radicals_formed": "CCC1(C#N)[CH]CN1 + [CH3]", "bond_dissociation_enthalpy_kcal_per_mol": 94.0}
{"bond": "C-H", "radicals_formed": "CCC1(C#N)N[CH]C1C + [H]", "bond_dissociation_enthalpy_kcal_per_mol": 95.6}
{"bond": "N-H", "radicals_formed": "CCC1(C#N)[N]CC1C + [H]", "bond_dissociation_enthalpy_kcal_per_mol": 97.3}
{"bond": "C-H", "radicals_formed": "C[CH]C1(C#N)NCC1C + [H]", "bond_dissociation_enthalpy_kcal_per_mol": 99.5}
{"bond": "C-H", "radicals_formed": "CCC1(C#N)NC[C]1C + [H]", "bond_dissociation_enthalpy_kcal_per_mol": 100.2}
{"bond": "C-H", "radicals_formed": "[CH2]C1CNC1(C#N)CC + [H]", "bond_dissociation_enthalpy_kcal_per_mol": 100.8}
{"bond": "C-H", "radicals_formed": "[CH2]CC1(C#N)NCC1C + [H]", "bond_dissociation_enthalpy_kcal_per_mol": 102.1}
{"bond": "C-C", "radicals_formed": "CC[C]1NCC1C + [C]#N", "bond_dissociation_enthalpy_kcal_per_mol": 115.8}